Calculated conformers (isolated molecules, atoms numbered as in the SMILES, hydrogens last, machine-learned potential, ±0.1 kcal/mol):

CO/C=C\Sc1sc(OCS)nc1Cl

conformer: shape | relative energy (kcal/mol)
- 1: C1-O2-C3-C4 -172°; C3-C4-S5-C6 48°; C4-S5-C6-S7 69°; S7-C8-O9-C10 -175°; C8-O9-C10-S11 74° | 0.00
- 2: C1-O2-C3-C4 178°; C3-C4-S5-C6 173°; C4-S5-C6-S7 -88°; S7-C8-O9-C10 177°; C8-O9-C10-S11 -76° | 0.22
- 3: C1-O2-C3-C4 176°; C3-C4-S5-C6 -52°; C4-S5-C6-S7 111°; S7-C8-O9-C10 -177°; C8-O9-C10-S11 76° | 0.29
- 4: C1-O2-C3-C4 170°; C3-C4-S5-C6 -172°; C4-S5-C6-S7 94°; S7-C8-O9-C10 172°; C8-O9-C10-S11 -74° | 1.38
- 5: C1-O2-C3-C4 160°; C3-C4-S5-C6 -159°; C4-S5-C6-S7 -107°; S7-C8-O9-C10 172°; C8-O9-C10-S11 -75° | 1.42

Cc1ccc([C@H]2C[C@H]2/C=C/CC#N)cc1

- 1: C4-C5-C6-C7 37°; C7-C8-C9-C10 -149°; C9-C10-C11-C12 120° | 0.00
- 2: C4-C5-C6-C7 -141°; C7-C8-C9-C10 -147°; C9-C10-C11-C12 121° | 0.00
- 3: C4-C5-C6-C7 34°; C7-C8-C9-C10 -146°; C9-C10-C11-C12 -121° | 0.14
- 4: C4-C5-C6-C7 -149°; C7-C8-C9-C10 7°; C9-C10-C11-C12 -114° | 0.51
- 5: C4-C5-C6-C7 -158°; C7-C8-C9-C10 -11°; C9-C10-C11-C12 125° | 1.30

Cc1ccc([C@H]2C[C@H]2/C=C\CC#N)cc1

- 1: C4-C5-C6-C7 35°; C7-C8-C9-C10 -164°; C9-C10-C11-C12 -66° | 0.00
- 2: C4-C5-C6-C7 -146°; C7-C8-C9-C10 -164°; C9-C10-C11-C12 -64° | 0.00
- 3: C4-C5-C6-C7 -149°; C7-C8-C9-C10 -144°; C9-C10-C11-C12 123° | 0.57
- 4: C4-C5-C6-C7 172°; C7-C8-C9-C10 -45°; C9-C10-C11-C12 102° | 0.92

Cc1ccc([C@H]2C[C@@H]2/C=C/CC#N)cc1

- 1: C4-C5-C6-C7 43°; C7-C8-C9-C10 147°; C9-C10-C11-C12 -121° | 0.00
- 2: C4-C5-C6-C7 45°; C7-C8-C9-C10 147°; C9-C10-C11-C12 -121° | 0.04
- 3: C4-C5-C6-C7 147°; C7-C8-C9-C10 -93°; C9-C10-C11-C12 -1° | 0.12
- 4: C4-C5-C6-C7 -31°; C7-C8-C9-C10 17°; C9-C10-C11-C12 -123° | 0.29
- 5: C4-C5-C6-C7 -131°; C7-C8-C9-C10 -29°; C9-C10-C11-C12 -124° | 1.72

C=C/C=C(/CC=C)C(=O)c1ccc(N)cc1

- 1: C1-C2-C3-C4 180°; C3-C4-C5-C6 115°; C4-C5-C6-C7 110°; C3-C4-C8-O9 123°; C4-C8-C10-C11 169° | 0.00
- 2: C1-C2-C3-C4 179°; C3-C4-C5-C6 118°; C4-C5-C6-C7 -119°; C3-C4-C8-O9 123°; C4-C8-C10-C11 -13° | 0.16
- 3: C1-C2-C3-C4 -178°; C3-C4-C5-C6 10°; C4-C5-C6-C7 -117°; C3-C4-C8-O9 -120°; C4-C8-C10-C11 -176° | 0.32
- 4: C1-C2-C3-C4 -179°; C3-C4-C5-C6 -14°; C4-C5-C6-C7 116°; C3-C4-C8-O9 -118°; C4-C8-C10-C11 -176° | 0.63

CSc1c[nH]c([C@H](N)S)c1

- 1: C1-S2-C3-C4 104°; N5-C6-C7-N8 -25°; C6-C7-N8-H17 169°; C6-C7-S9-H19 -165° | 0.00
- 2: C1-S2-C3-C4 -2°; N5-C6-C7-N8 -31°; C6-C7-N8-H17 174°; C6-C7-S9-H19 50° | 0.84
- 3: C1-S2-C3-C4 102°; N5-C6-C7-N8 33°; C6-C7-N8-H17 -171°; C6-C7-S9-H19 56° | 0.95
- 4: C1-S2-C3-C4 1°; N5-C6-C7-N8 -26°; C6-C7-N8-H17 170°; C6-C7-S9-H19 -164° | 1.07
- 5: C1-S2-C3-C4 104°; N5-C6-C7-N8 -41°; C6-C7-N8-H17 175°; C6-C7-S9-H19 -64° | 1.22